Electron affinities of radicals, calculated (isolated molecules, 298.15 K, ±2 kJ/mol):

{"radical": "[S]N1CCC(Br)CC1", "anion": "[S-]N1CCC(Br)CC1", "electron_affinity_kj_per_mol": 156.7}
{"radical": "Cn1ccc(C([NH])=O)n1", "anion": "Cn1ccc(C([NH-])=O)n1", "electron_affinity_kj_per_mol": 266.9}
{"radical": "N#C[C]1CC=CC(=O)C1", "anion": "N#C[C-]1CC=CC(=O)C1", "electron_affinity_kj_per_mol": 169.2}
{"radical": "N#CC1[CH]C(=O)C=CC1", "anion": "N#CC1[CH-]C(=O)C=CC1", "electron_affinity_kj_per_mol": 228.9}
{"radical": "[CH2]S(=O)(=O)CS(N)(=O)=O", "anion": "[CH2-]S(=O)(=O)CS(N)(=O)=O", "electron_affinity_kj_per_mol": 280.7}
{"radical": "CS(=O)(=O)[CH]S(N)(=O)=O", "anion": "CS(=O)(=O)[CH-]S(N)(=O)=O", "electron_affinity_kj_per_mol": 335.1}
{"radical": "CS(=O)(=O)CS([NH])(=O)=O", "anion": "CS(=O)(=O)CS([NH-])(=O)=O", "electron_affinity_kj_per_mol": 378.3}